A relaxed molecule, calculated positions (Å). Atoms in the order of the SMILES, hydrogens last

13
C3H6BNO2
N 1.545 2.142 1.244
C 0.417 1.312 1.663
C -0.041 0.331 0.672
C -0.388 -0.463 -0.176
B -0.830 -1.468 -1.240
O -0.130 -1.501 -2.412
O -1.895 -2.269 -0.953
H 1.296 2.642 0.400
H 2.324 1.547 0.995
H -0.414 1.967 1.924
H 0.697 0.788 2.576
H -0.444 -2.141 -3.051
H -2.136 -2.888 -1.644

Bonds of each atom but hydrogen, with their lengths:
N1: C2 1.462, H8 1.012, H9 1.011
C2: N1 1.462, C3 1.468, H10 1.090, H11 1.089
C3: C2 1.468, C4 1.212
C4: C3 1.212, B5 1.529
B5: C4 1.529, O6 1.366, O7 1.363
O6: B5 1.366, H12 0.957
O7: B5 1.363, H13 0.959

Triple bond: C3#C4

SMILES: NCC#CB(O)O